**Reaction enthalpies from bond strengths, calculated (gas phase, 298.15 K, bond dissociation enthalpies in kcal/mol, machine-learned potential, ±0.5 kcal/mol)**

C=CCCC(C)S(C)(=O)=O + ClCl → CC(CCl)S(C)(=O)=O + C=CCCl; broken C-C in C=CCCC(C)S(C)(=O)=O 74.1, Cl-Cl in ClCl 57.8; formed C-Cl in CC(CCl)S(C)(=O)=O 82.4, C-Cl in C=CCCl 69.4; ΔH 131.9 - 151.8 = -19.9 kcal/mol

CSc1cccc(C(=O)NCNC(C)=O)c1 + Cl → CC(=O)Cl + CSc1cccc(C(=O)NCN)c1; broken C-N in CSc1cccc(C(=O)NCNC(C)=O)c1 99.1, Cl-H in Cl 103.0; formed C-Cl in CC(=O)Cl 84.2, N-H in CSc1cccc(C(=O)NCN)c1 101.7; ΔH 202.1 - 185.9 = 16.2 kcal/mol

CC1CCC(P(C)C)C1 + O → CC1CCC(O)C1 + CPC; broken C-P in CC1CCC(P(C)C)C1 69.5, O-H in O 118.6; formed C-O in CC1CCC(O)C1 92.9, P-H in CPC 80.1; ΔH 188.1 - 173.0 = 15.1 kcal/mol

C#CC(N)C(=O)OCOC + S → C#CC(N)S + COCOC=O; broken C-C in C#CC(N)C(=O)OCOC 71.5, S-H in S 90.9; formed C-S in C#CC(N)S 55.5, C-H in COCOC=O 97.4; ΔH 162.4 - 152.9 = 9.5 kcal/mol

C=CC1CCCCSC1S(C)(=O)=O + ClCl → Cl + C=CC1CCCCSC1S(=O)(=O)CCl; broken H-C in C=CC1CCCCSC1S(C)(=O)=O 104.2, Cl-Cl in ClCl 57.8; formed H-Cl in Cl 103.0, C-Cl in C=CC1CCCCSC1S(=O)(=O)CCl 79.8; ΔH 162.0 - 182.8 = -20.8 kcal/mol